Computed forces (±0.009 eV/Å), one bond to hydrogen stretched or pressed. Atoms in the order of the SMILES, hydrogens last

molecule	bond	relaxed length (Å)	length (Å)	force on H, away from its neighbour (eV/Å)	energy above the relaxed shape (eV)
CO[C@@H](CO)CS(C)(=O)=O	C4–H15	1.089	0.959	6.386	0.366
C#C/C=C\C=C/c1cccs1	C4–H14	1.082	1.189	-2.797	0.168
CP(C)/C=N\OC(=O)CF	C3–H15	1.088	1.416	-4.424	0.984